# Bonds broken and formed, calculated (isolated molecules, 298.15 K, bond dissociation enthalpies in kcal/mol, ±0.6 kcal/mol)

CC(C)C(C=O)NC(=O)c1ccccc1 + [H][H] (hydrogen) -> NC(=O)c1ccccc1 (carbamoylbenzene) + CC(C)CC=O; broken N-C in CC(C)C(C=O)NC(=O)c1ccccc1 87.1, H-H in [H][H] (hydrogen) 104.1; formed N-H in NC(=O)c1ccccc1 (carbamoylbenzene) 110.4, C-H in CC(C)CC=O 90.9; ΔH 191.2 - 201.3 = -10.1 kcal/mol

COCC(=O)c1cccc([N+](=O)[O-])c1 + Cl (hydrogen chloride) -> CCl (chloromethane) + O=C(CO)c1cccc([N+](=O)[O-])c1; broken C-O in COCC(=O)c1cccc([N+](=O)[O-])c1 84.3, Cl-H in Cl (hydrogen chloride) 103.0; formed C-Cl in CCl (chloromethane) 83.6, O-H in O=C(CO)c1cccc([N+](=O)[O-])c1 109.5; ΔH 187.3 - 193.1 = -5.8 kcal/mol